Conformers of NC[C@@H]1CSC[C@H]2CCCC[C@@H]3CNCO[C@]312, computed (isolated molecules, atoms numbered as in the SMILES, hydrogens last, ±0.1 kcal/mol)

conformer	shape	energy above the lowest (kcal/mol)
1	H18-N1-C2-C3 -159°; N1-C2-C3-C4 -59°; C2 on C3 axial; C8 on C7 equatorial; O16 on C17 equatorial; C12 on C17 axial; C11 on C12 axial; C3 on C17 axial; C7 on C17 equatorial	0.00
2	H18-N1-C2-C3 69°; N1-C2-C3-C4 -62°; C2 on C3 axial; C8 on C7 equatorial; O16 on C17 equatorial; C12 on C17 axial; C11 on C12 axial; C3 on C17 axial; C7 on C17 equatorial	0.95
3	H18-N1-C2-C3 32°; N1-C2-C3-C4 57°; hydrogen bond N1-H···O16 2.21 Å	0.98
4	H18-N1-C2-C3 -76°; N1-C2-C3-C4 -161°; C2 on C3 axial; C8 on C7 equatorial; O16 on C17 equatorial; C12 on C17 axial; C11 on C12 axial; C3 on C17 axial; C7 on C17 equatorial	1.80
5	H18-N1-C2-C3 52°; N1-C2-C3-C4 -153°	3.50